# Interaction energies of hydrogen chloride, Cl and chloromethane, CCl, Cl···Cl (calculated, isolated molecules, molecules kept rigid in the shapes that they have in contact, zero with the same shapes far apart, from a machine-learned potential, ±0.1 kcal/mol)

distance (Å): interaction energy (kcal/mol)
- 3.21: -1.2
- 3.41: -3.1
- 3.61: -3.5
- 3.81: -3.3
- 4.01: -2.8
- 4.31: -2.1
- 4.61: -1.5
- 5.11: -0.9
- 5.61: -0.5
- 6.61: -0.2
- 7.61: -0.1
- 9.61: 0.0